Conformers, computed (gas phase, atoms numbered as in the SMILES, hydrogens last, machine-learned potential, ±0.4 kJ/mol):

C#CCSCBr:

conformer	shape	ΔE (kJ/mol)
1	C2-C3-S4-C5 59°; C3-S4-C5-Br6 67°	0.0
2	C2-C3-S4-C5 -177°; C3-S4-C5-Br6 -68°	7.1
3	C2-C3-S4-C5 -63°; C3-S4-C5-Br6 93°	13.9
4	C2-C3-S4-C5 -59°; C3-S4-C5-Br6 -179°	14.3
5	C2-C3-S4-C5 -180°; C3-S4-C5-Br6 -179°	20.8

C#CCSCC:

conformer	shape	ΔE (kJ/mol)
1	C2-C3-S4-C5 55°; C3-S4-C5-C6 65°	0.0
2	C2-C3-S4-C5 -62°; C3-S4-C5-C6 180°	1.9
3	C2-C3-S4-C5 -85°; C3-S4-C5-C6 68°	5.9
4	C2-C3-S4-C5 -174°; C3-S4-C5-C6 -70°	7.1
5	C2-C3-S4-C5 180°; C3-S4-C5-C6 179°	7.1

C#CCSCC(=O)O:

conformer	shape	ΔE (kJ/mol)
1	C2-C3-S4-C5 -54°; C3-S4-C5-C6 -66°; S4-C5-C6-O7 12°; C5-C6-O8-H14 -178°	0.0
2	C2-C3-S4-C5 -62°; C3-S4-C5-C6 -70°; S4-C5-C6-O7 158°; C5-C6-O8-H14 4°	7.8
3	C2-C3-S4-C5 -174°; C3-S4-C5-C6 -69°; S4-C5-C6-O7 17°; C5-C6-O8-H14 -178°	8.4
4	C2-C3-S4-C5 86°; C3-S4-C5-C6 -59°; S4-C5-C6-O7 106°; C5-C6-O8-H14 176°	8.6
5	C2-C3-S4-C5 -55°; C3-S4-C5-C6 85°; S4-C5-C6-O7 -163°; C5-C6-O8-H14 -11°	8.8

C#CCSCC(C)(C)C:

conformer	shape	ΔE (kJ/mol)
1	C2-C3-S4-C5 54°; C3-S4-C5-C6 92°; S4-C5-C6-C7 -58°	0.0
2	C2-C3-S4-C5 62°; C3-S4-C5-C6 -179°; S4-C5-C6-C7 -61°	1.7
3	C2-C3-S4-C5 64°; C3-S4-C5-C6 -161°; S4-C5-C6-C7 67°	1.9
4	C2-C3-S4-C5 -179°; C3-S4-C5-C6 -98°; S4-C5-C6-C7 60°	5.9
5	C2-C3-S4-C5 -180°; C3-S4-C5-C6 179°; S4-C5-C6-C7 61°	7.0

C#CCSCC(C)=O:

conformer	shape	ΔE (kJ/mol)
1	C2-C3-S4-C5 65°; C3-S4-C5-C6 70°; S4-C5-C6-C7 85°	0.0
2	C2-C3-S4-C5 54°; C3-S4-C5-C6 64°; S4-C5-C6-C7 176°	4.0
3	C2-C3-S4-C5 180°; C3-S4-C5-C6 -69°; S4-C5-C6-C7 -84°	4.1
4	C2-C3-S4-C5 -83°; C3-S4-C5-C6 60°; S4-C5-C6-C7 65°	5.6

C#CCSCC(F)(F)F:

conformer	shape	ΔE (kJ/mol)
1	C2-C3-S4-C5 53°; C3-S4-C5-C6 79°; S4-C5-C6-F7 -180°	0.0
2	C2-C3-S4-C5 171°; C3-S4-C5-C6 81°; S4-C5-C6-F7 60°	7.7
3	C2-C3-S4-C5 59°; C3-S4-C5-C6 176°; S4-C5-C6-F7 60°	10.3
4	C2-C3-S4-C5 -95°; C3-S4-C5-C6 78°; S4-C5-C6-F7 -66°	13.1
5	C2-C3-S4-C5 180°; C3-S4-C5-C6 180°; S4-C5-C6-F7 179°	17.2